Calculated vibrations (gas phase, harmonic)

COC(=O)N1CCN(C=O)CC1, C7H12N2O3

Vibrational wavenumbers, cm⁻¹: 24, 51, 92, 128, 133, 170, 237, 254, 294, 301, 351, 359, 408, 478, 523, 547, 659, 663, 783, 814, 839, 864, 955, 1000, 1022, 1031, 1048, 1085, 1108, 1160, 1190, 1219, 1224, 1234, 1241, 1279, 1309, 1324, 1365, 1393, 1400, 1419, 1427, 1454, 1481, 1489, 1494, 1496, 1496, 1502, 1510, 1514, 1749, 1771, 2982, 3006, 3012, 3030, 3036, 3067, 3106, 3140, 3149, 3151, 3167, 3177
Zero-point energy: 126.4 kcal/mol
Entropy at 298.15 K (vibrations below 60 cm^-1 counted as 60): 448.0 J/(mol K)
Rotational constants (GHz): 2.618, 0.472, 0.416

N#CCCN(C=O)CC1CC1, C8H12N2O

Vibrational wavenumbers, cm⁻¹: 16, 54, 79, 111, 120, 164, 247, 283, 302, 334, 351, 377, 426, 465, 583, 703, 784, 802, 826, 846, 851, 908, 951, 979, 1023, 1026, 1033, 1056, 1068, 1088, 1138, 1178, 1195, 1208, 1224, 1252, 1280, 1321, 1360, 1368, 1403, 1425, 1443, 1468, 1474, 1480, 1488, 1502, 1520, 1738, 2295, 2998, 3038, 3073, 3085, 3088, 3125, 3138, 3148, 3149, 3167, 3229, 3244
Zero-point energy: 121.7 kcal/mol
Entropy at 298.15 K (vibrations below 60 cm^-1 counted as 60): 443.6 J/(mol K)
Rotational constants (GHz): 1.314, 0.847, 0.604

COC(=O)[C@H]1CCCC[C@H]1C(N)=O, C9H15NO3

Vibrational wavenumbers, cm⁻¹: 20, 25, 106, 134, 161, 170, 201, 204, 268, 291, 323, 335, 371, 424, 438, 467, 486, 514, 625, 634, 690, 754, 789, 797, 819, 862, 884, 928, 941, 958, 1015, 1059, 1070, 1099, 1111, 1115, 1138, 1174, 1185, 1219, 1232, 1254, 1271, 1290, 1307, 1328, 1330, 1350, 1373, 1389, 1394, 1399, 1439, 1479, 1485, 1494, 1496, 1497, 1507, 1508, 1631, 1749, 1764, 2987, 3009, 3019, 3046, 3051, 3068, 3068, 3079, 3088, 3114, 3123, 3151, 3183, 3570, 3710
Zero-point energy: 151.6 kcal/mol
Entropy at 298.15 K (vibrations below 60 cm^-1 counted as 60): 465.1 J/(mol K)
Rotational constants (GHz): 1.177, 0.638, 0.490

CC(=O)Oc1csc(N)n1, C5H6N2O2S

Vibrational wavenumbers, cm⁻¹: 39, 63, 89, 165, 245, 276, 289, 304, 336, 423, 533, 556, 589, 594, 636, 685, 701, 727, 730, 882, 922, 995, 1042, 1071, 1142, 1149, 1267, 1333, 1378, 1412, 1481, 1487, 1568, 1582, 1652, 1815, 3069, 3145, 3186, 3319, 3572, 3686
Zero-point energy: 71.7 kcal/mol
Entropy at 298.15 K (vibrations below 60 cm^-1 counted as 60): 413.5 J/(mol K)
Rotational constants (GHz): 3.147, 0.651, 0.541

COc1cccc(NC(=O)Cc2ccccc2)c1, C15H15NO2

Vibrational wavenumbers, cm⁻¹: 13, 28, 45, 48, 75, 98, 111, 194, 211, 254, 267, 289, 323, 339, 381, 410, 449, 462, 464, 536, 552, 562, 610, 620, 629, 644, 673, 701, 714, 760, 786, 788, 852, 864, 876, 894, 933, 936, 965, 980, 990, 992, 1009, 1012, 1019, 1050, 1081, 1100, 1109, 1174, 1177, 1181, 1199, 1200, 1204, 1226, 1232, 1262, 1308, 1327, 1330, 1332, 1359, 1364, 1464, 1470, 1488, 1497, 1506, 1515, 1527, 1534, 1580, 1631, 1649, 1654, 1659, 1743, 3027, 3063, 3097, 3111, 3159, 3172, 3174, 3175, 3189, 3196, 3198, 3210, 3215, 3274, 3602
Zero-point energy: 169.2 kcal/mol
Entropy at 298.15 K (vibrations below 60 cm^-1 counted as 60): 534.0 J/(mol K)
Rotational constants (GHz): 0.902, 0.205, 0.178